Conformers, calculated (gas phase, atoms numbered as in the SMILES, hydrogens last, from a machine-learned potential, ±0.4 kJ/mol):

OCC/C=C/[C@@H]1C[C@@H]1CCl

conformer	shape	ΔE (kJ/mol)
1	H11-O1-C2-C3 48°; O1-C2-C3-C4 -63°; C2-C3-C4-C5 108°; C4-C5-C6-C7 -19°; C7-C8-C9-Cl10 -152°	0.00
2	H11-O1-C2-C3 -47°; O1-C2-C3-C4 65°; C2-C3-C4-C5 -104°; C4-C5-C6-C7 -18°; C7-C8-C9-Cl10 84°	4.66
3	H11-O1-C2-C3 62°; O1-C2-C3-C4 -178°; C2-C3-C4-C5 -112°; C4-C5-C6-C7 -19°; C7-C8-C9-Cl10 -152°	5.91
4	H11-O1-C2-C3 168°; O1-C2-C3-C4 -65°; C2-C3-C4-C5 112°; C4-C5-C6-C7 140°; C7-C8-C9-Cl10 -162°	8.24
5	H11-O1-C2-C3 -180°; O1-C2-C3-C4 177°; C2-C3-C4-C5 116°; C4-C5-C6-C7 151°; C7-C8-C9-Cl10 -157°	10.92

OCC/C=C/[C@@H]1C[C@H]1CCl

conformer	shape	ΔE (kJ/mol)
1	H11-O1-C2-C3 -51°; O1-C2-C3-C4 64°; C2-C3-C4-C5 -108°; C4-C5-C6-C7 96°; C7-C8-C9-Cl10 153°	0.00
2	H11-O1-C2-C3 -49°; O1-C2-C3-C4 64°; C2-C3-C4-C5 -106°; C4-C5-C6-C7 -22°; C7-C8-C9-Cl10 -81°	0.89
3	H11-O1-C2-C3 179°; O1-C2-C3-C4 177°; C2-C3-C4-C5 115°; C4-C5-C6-C7 101°; C7-C8-C9-Cl10 153°	6.30
4	H11-O1-C2-C3 -53°; O1-C2-C3-C4 -59°; C2-C3-C4-C5 121°; C4-C5-C6-C7 100°; C7-C8-C9-Cl10 152°	7.05
5	H11-O1-C2-C3 -72°; O1-C2-C3-C4 62°; C2-C3-C4-C5 113°; C4-C5-C6-C7 34°; C7-C8-C9-Cl10 -81°	9.61

OCC/C=C\[C@@H]1C[C@@H]1CCl

conformer	shape	ΔE (kJ/mol)
1	H11-O1-C2-C3 56°; O1-C2-C3-C4 -62°; C2-C3-C4-C5 103°; C4-C5-C6-C7 169°; C7-C8-C9-Cl10 -154°	0.00
2	H11-O1-C2-C3 56°; O1-C2-C3-C4 -63°; C2-C3-C4-C5 98°; C4-C5-C6-C7 -156°; C7-C8-C9-Cl10 85°	0.61
3	H11-O1-C2-C3 -69°; O1-C2-C3-C4 178°; C2-C3-C4-C5 -135°; C4-C5-C6-C7 166°; C7-C8-C9-Cl10 -158°	5.14
4	H11-O1-C2-C3 173°; O1-C2-C3-C4 -68°; C2-C3-C4-C5 101°; C4-C5-C6-C7 169°; C7-C8-C9-Cl10 -156°	6.33
5	H11-O1-C2-C3 180°; O1-C2-C3-C4 177°; C2-C3-C4-C5 114°; C4-C5-C6-C7 168°; C7-C8-C9-Cl10 -154°	8.18

OCC/C=C\[C@@H]1C[C@H]1CCl

conformer	shape	ΔE (kJ/mol)
1	H11-O1-C2-C3 -55°; O1-C2-C3-C4 62°; C2-C3-C4-C5 -92°; C4-C5-C6-C7 -156°; C7-C8-C9-Cl10 -84°	0.00
2	H11-O1-C2-C3 54°; O1-C2-C3-C4 -63°; C2-C3-C4-C5 95°; C4-C5-C6-C7 -148°; C7-C8-C9-Cl10 150°	0.74
3	H11-O1-C2-C3 56°; O1-C2-C3-C4 -64°; C2-C3-C4-C5 96°; C4-C5-C6-C7 -150°; C7-C8-C9-Cl10 -84°	1.08
4	H11-O1-C2-C3 -63°; O1-C2-C3-C4 -66°; C2-C3-C4-C5 89°; C4-C5-C6-C7 131°; C7-C8-C9-Cl10 153°	6.34

COC(=O)c1nc(Br)cc([C@@](C)(N)OCc2nnno2)c1O

conformer	shape	ΔE (kJ/mol)
1	C1-O2-C3-O4 0°; O2-C3-C5-N6 -1°; C9-C10-C11-C12 114°; C10-C11-N13-H30 47°; C10-C11-O14-C15 178°; hydrogen bond O22-H···O4 1.68 Å	0.00
2	C1-O2-C3-O4 0°; O2-C3-C5-N6 1°; C9-C10-C11-C12 104°; C10-C11-N13-H30 34°; C10-C11-O14-C15 -97°; hydrogen bond O22-H···O4 1.69 Å	0.88
3	C1-O2-C3-O4 0°; O2-C3-C5-N6 1°; C9-C10-C11-C12 2°; C10-C11-N13-H30 -173°; C10-C11-O14-C15 -153°; hydrogen bond O22-H···O4 1.69 Å	8.52
4	C1-O2-C3-O4 0°; O2-C3-C5-N6 -1°; C9-C10-C11-C12 -110°; C10-C11-N13-H30 -176°; C10-C11-O14-C15 -48°; hydrogen bond O22-H···O4 1.69 Å	10.04
5	C1-O2-C3-O4 1°; O2-C3-C5-N6 -2°; C9-C10-C11-C12 -113°; C10-C11-N13-H30 64°; C10-C11-O14-C15 -57°; hydrogen bond O22-H···O4 1.68 Å	12.00

FC(F)(F)Oc1cccnc1/C=C/[C@@]1(Cl)CCCC[C@@H]2CCN[C@@H]21

conformer	shape	ΔE (kJ/mol)
1	F1-C2-O5-C6 57°; C2-O5-C6-C7 82°; N10-C11-C12-C13 2°; C12-C13-C14-Cl15 -7°	0.00
2	F1-C2-O5-C6 -169°; C2-O5-C6-C7 -27°; N10-C11-C12-C13 -2°; C12-C13-C14-Cl15 129°	5.44
3	F1-C2-O5-C6 67°; C2-O5-C6-C7 -12°; N10-C11-C12-C13 4°; C12-C13-C14-Cl15 111°	6.69
4	F1-C2-O5-C6 177°; C2-O5-C6-C7 84°; N10-C11-C12-C13 -11°; C12-C13-C14-Cl15 125°	12.05